Computed conformers (isolated molecules, atoms numbered as in the SMILES, hydrogens last, ±0.4 kJ/mol):

C=CCCC(=O)O/N=C\C(N)=O:

| conformer | shape | relative energy (kJ/mol) |
| --- | --- | --- |
| 1 | C1-C2-C3-C4 0°; C2-C3-C4-C5 180°; C3-C4-C5-O6 0°; C4-C5-O7-N8 -1°; C5-O7-N8-C9 179° | 0.00 |
| 2 | C1-C2-C3-C4 108°; C2-C3-C4-C5 -69°; C3-C4-C5-O6 -74°; C4-C5-O7-N8 175°; C5-O7-N8-C9 163° | 5.46 |
| 3 | C1-C2-C3-C4 -1°; C2-C3-C4-C5 63°; C3-C4-C5-O6 -152°; C4-C5-O7-N8 170°; C5-O7-N8-C9 164° | 5.54 |

C=CCCC(=O)O/N=C/C1CC1:

| conformer | shape | relative energy (kJ/mol) |
| --- | --- | --- |
| 1 | C1-C2-C3-C4 -110°; C2-C3-C4-C5 71°; C3-C4-C5-O6 36°; C4-C5-O7-N8 -175°; C5-O7-N8-C9 -175° | 0.00 |
| 2 | C1-C2-C3-C4 -118°; C2-C3-C4-C5 -179°; C3-C4-C5-O6 0°; C4-C5-O7-N8 -1°; C5-O7-N8-C9 178° | 2.68 |
| 3 | C1-C2-C3-C4 1°; C2-C3-C4-C5 177°; C3-C4-C5-O6 -99°; C4-C5-O7-N8 1°; C5-O7-N8-C9 178° | 2.71 |
| 4 | C1-C2-C3-C4 0°; C2-C3-C4-C5 -179°; C3-C4-C5-O6 86°; C4-C5-O7-N8 174°; C5-O7-N8-C9 174° | 3.02 |

C=CCCC(=O)O/N=C/CF:

| conformer | shape | relative energy (kJ/mol) |
| --- | --- | --- |
| 1 | C1-C2-C3-C4 -116°; C2-C3-C4-C5 -67°; C3-C4-C5-O6 -10°; C4-C5-O7-N8 180°; C5-O7-N8-C9 -178° | 0.00 |
| 2 | C1-C2-C3-C4 -118°; C2-C3-C4-C5 -178°; C3-C4-C5-O6 3°; C4-C5-O7-N8 -179°; C5-O7-N8-C9 -178° | 0.81 |
| 3 | C1-C2-C3-C4 0°; C2-C3-C4-C5 -180°; C3-C4-C5-O6 -1°; C4-C5-O7-N8 178°; C5-O7-N8-C9 178° | 1.11 |
| 4 | C1-C2-C3-C4 2°; C2-C3-C4-C5 71°; C3-C4-C5-O6 38°; C4-C5-O7-N8 -178°; C5-O7-N8-C9 -178° | 1.77 |
| 5 | C1-C2-C3-C4 -118°; C2-C3-C4-C5 -179°; C3-C4-C5-O6 0°; C4-C5-O7-N8 -1°; C5-O7-N8-C9 -179° | 2.02 |

C=CCCC(=O)O/N=C/CN:

| conformer | shape | relative energy (kJ/mol) |
| --- | --- | --- |
| 1 | C1-C2-C3-C4 -119°; C2-C3-C4-C5 -177°; C3-C4-C5-O6 2°; C4-C5-O7-N8 -179°; C5-O7-N8-C9 -177° | 0.00 |
| 2 | C1-C2-C3-C4 -116°; C2-C3-C4-C5 -67°; C3-C4-C5-O6 -16°; C4-C5-O7-N8 178°; C5-O7-N8-C9 -177° | 0.54 |
| 3 | C1-C2-C3-C4 118°; C2-C3-C4-C5 178°; C3-C4-C5-O6 -10°; C4-C5-O7-N8 177°; C5-O7-N8-C9 173° | 1.61 |
| 4 | C1-C2-C3-C4 0°; C2-C3-C4-C5 179°; C3-C4-C5-O6 -1°; C4-C5-O7-N8 -179°; C5-O7-N8-C9 -174° | 1.84 |

C=CCCC(=O)O/N=C/c1ccco1:

| conformer | shape | relative energy (kJ/mol) |
| --- | --- | --- |
| 1 | C1-C2-C3-C4 -118°; C2-C3-C4-C5 -179°; C3-C4-C5-O6 0°; C4-C5-O7-N8 -1°; C5-O7-N8-C9 179° | 0.00 |
| 2 | C1-C2-C3-C4 -108°; C2-C3-C4-C5 69°; C3-C4-C5-O6 41°; C4-C5-O7-N8 -178°; C5-O7-N8-C9 -178° | 0.16 |
| 3 | C1-C2-C3-C4 0°; C2-C3-C4-C5 -180°; C3-C4-C5-O6 0°; C4-C5-O7-N8 180°; C5-O7-N8-C9 -180° | 0.17 |
| 4 | C1-C2-C3-C4 118°; C2-C3-C4-C5 178°; C3-C4-C5-O6 0°; C4-C5-O7-N8 1°; C5-O7-N8-C9 -179° | 0.46 |
| 5 | C1-C2-C3-C4 0°; C2-C3-C4-C5 -180°; C3-C4-C5-O6 0°; C4-C5-O7-N8 0°; C5-O7-N8-C9 -180° | 0.60 |

C=CCCC(=O)O/N=C\c1ccco1:

| conformer | shape | relative energy (kJ/mol) |
| --- | --- | --- |
| 1 | C1-C2-C3-C4 113°; C2-C3-C4-C5 70°; C3-C4-C5-O6 4°; C4-C5-O7-N8 0°; C5-O7-N8-C9 -180° | 0.00 |
| 2 | C1-C2-C3-C4 -115°; C2-C3-C4-C5 -179°; C3-C4-C5-O6 -98°; C4-C5-O7-N8 4°; C5-O7-N8-C9 180° | 3.65 |
| 3 | C1-C2-C3-C4 -1°; C2-C3-C4-C5 -75°; C3-C4-C5-O6 -12°; C4-C5-O7-N8 3°; C5-O7-N8-C9 178° | 3.93 |
| 4 | C1-C2-C3-C4 -1°; C2-C3-C4-C5 -74°; C3-C4-C5-O6 -15°; C4-C5-O7-N8 5°; C5-O7-N8-C9 -178° | 4.05 |
| 5 | C1-C2-C3-C4 -118°; C2-C3-C4-C5 -178°; C3-C4-C5-O6 4°; C4-C5-O7-N8 -180°; C5-O7-N8-C9 -180° | 4.94 |